## Isomers, computed (gas phase, 298.15 K, from a machine-learned potential, ±1.5 kJ/mol)

### C4H5BrO3

| isomer | enthalpy above the lowest of these (kJ/mol) |
| --- | --- |
| CC(=O)O[C@@H]1O[C@H]1Br | 123 |
| O=C[C@@H](Br)CC(=O)O | 0 |

### C15H22N4O2S2Si

| isomer | enthalpy above the lowest of these (kJ/mol) |
| --- | --- |
| CO[C@@H](C)S[C@@H](c1nnsn1)[Si](C)(C)CC(=O)Nc1ccccc1 | 0 |
| CO[C@@H](C)S[C@H](c1nnsn1)[Si](C)(C)CC(=O)Nc1ccccc1 | 0 |